Calculated isomers (isolated molecules, 298.15 K)

**C11H9NO (±1 kJ/mol)**

isomer: relative enthalpy (kJ/mol)
O/N=C/c1ccc2ccccc2c1: 0.0
O/N=C\c1ccc2ccccc2c1: 11.3

**C10H14ClN3O2S (±3 kJ/mol)**

CO[C@H]1CSCC[C@@]1(Cl)NC(=O)c1cn[nH]c1: 0.0
C=C(Cl)C[C@H]1C[C@@]23N[C@H]2NCS[C@@]3(/C=N/O)O1: 449.6

**C11H12F3N (±3 kJ/mol)**

FC(F)(F)C/C=N/CCc1ccccc1: 0.0
FC(F)(F)C/N=C/CCc1ccccc1: 7.6
CN(C)/C=C/c1ccc(C(F)(F)F)cc1: 32.0
CN(C)c1cccc(/C=C/C(F)(F)F)c1: 44.4

**C8H11NO (±0.8 kJ/mol)**

N#CC/C=C(\CO)C1CC1: 0.0
N#CC/C=C(/CO)C1CC1: 0.6